## Calculated conformers of CCc1cnc2c(n1)[C@](C)([C@@H](C)[N+](=O)[O-])CCCC2 (gas phase, atoms numbered as in the SMILES, hydrogens last, ±0.1 kcal/mol)

conformer	shape	energy above the lowest (kcal/mol)
1	C1-C2-C3-C4 -111°; C7-C9-C11-C12 179°; C9-C11-N13-O14 -87°	0.00
2	C1-C2-C3-C4 109°; C7-C9-C11-C12 162°; C9-C11-N13-O14 -108°	0.40
3	C1-C2-C3-C4 -103°; C7-C9-C11-C12 -169°; C9-C11-N13-O14 -34°	0.45
4	C1-C2-C3-C4 -111°; C7-C9-C11-C12 78°; C9-C11-N13-O14 -71°	0.94